Effects of one substituent (computed, isolated molecules):

**Length of the C:N bond**

| substituent | molecule | length of the C:N bond (Å) |
| --- | --- | --- |
| trifluoromethyl | CS(=O)(=O)c1cc(C(F)(F)F)no1 | 1.307 |
| H | CS(=O)(=O)c1ccno1 | 1.308 |
| fluoromethyl | CS(=O)(=O)c1cc(CF)no1 | 1.309 |
| methyl | Cc1cc(S(C)(=O)=O)on1 | 1.310 |
| carbamoyl | CS(=O)(=O)c1cc(C(N)=O)no1 | 1.311 |
| silyl | CS(=O)(=O)c1cc([SiH3])no1 | 1.315 |
| phenyl | CS(=O)(=O)c1cc(-c2ccccc2)no1 | 1.315 |
| ethynyl | C#Cc1cc(S(C)(=O)=O)on1 | 1.317 |

**Length of the C=O bond**

| substituent | molecule | length of the C=O bond (Å) |
| --- | --- | --- |
| acetoxy | CC(=O)OCN(C)C(=O)CC(N)=O | 1.222 |
| methylsulfonyl | CN(CS(C)(=O)=O)C(=O)CC(N)=O | 1.223 |
| hydroxy | CN(CO)C(=O)CC(N)=O | 1.224 |
| formyl | CN(CC=O)C(=O)CC(N)=O | 1.225 |
| methoxy | COCN(C)C(=O)CC(N)=O | 1.226 |
| cyclopropyl | CN(CC1CC1)C(=O)CC(N)=O | 1.229 |
| isopropyl | CC(C)CN(C)C(=O)CC(N)=O | 1.229 |
| benzyl | CN(CCc1ccccc1)C(=O)CC(N)=O | 1.230 |

| substituent | molecule | length of the C=O bond (Å) |
| --- | --- | --- |
| acetamido | COC(=O)CC(=O)Nc1cccc(NC(C)=O)c1 | 1.215 |
| bromo | COC(=O)CC(=O)Nc1cccc(Br)c1 | 1.216 |
| carboxy | COC(=O)CC(=O)Nc1cccc(C(=O)O)c1 | 1.216 |
| hydroxymethyl | COC(=O)CC(=O)Nc1cccc(CO)c1 | 1.217 |
| methylthio | COC(=O)CC(=O)Nc1cccc(SC)c1 | 1.217 |
| hydroxy | COC(=O)CC(=O)Nc1cccc(O)c1 | 1.218 |
| carbamoyl | COC(=O)CC(=O)Nc1cccc(C(N)=O)c1 | 1.218 |
| methoxy | COC(=O)CC(=O)Nc1cccc(OC)c1 | 1.219 |